# Conformers (computed, isolated molecules, atoms numbered as in the SMILES, hydrogens last, from a machine-learned potential, ±0.1 kcal/mol)

## NCC#CCCc1ccccc1

conformer,shape,ΔE (kcal/mol)
1,H13-N1-C2-C3 -54°; C4-C5-C6-C7 -60°; C5-C6-C7-C8 96°,0.00
2,H13-N1-C2-C3 -60°; C4-C5-C6-C7 61°; C5-C6-C7-C8 84°,0.09
3,H13-N1-C2-C3 -58°; C4-C5-C6-C7 63°; C5-C6-C7-C8 -94°,0.34
4,H13-N1-C2-C3 -58°; C4-C5-C6-C7 180°; C5-C6-C7-C8 89°,0.38
5,H13-N1-C2-C3 58°; C4-C5-C6-C7 180°; C5-C6-C7-C8 -89°,0.39

## NCC#CCc1cccs1

conformer,shape,ΔE (kcal/mol)
1,H11-N1-C2-C3 -58°; C4-C5-C6-C7 138°,0.00
2,H11-N1-C2-C3 -56°; C4-C5-C6-C7 138°,0.13
3,H11-N1-C2-C3 58°; C4-C5-C6-C7 139°,0.13
4,H11-N1-C2-C3 -57°; C4-C5-C6-C7 -138°,0.20
5,H11-N1-C2-C3 -57°; C4-C5-C6-C7 138°,0.28

## NCC#CCl

conformer,shape,ΔE (kcal/mol)
1,H6-N1-C2-C3 -58°,0.00
2,H6-N1-C2-C3 -178°,1.51

## NCC#COC(F)(F)F

conformer,shape,ΔE (kcal/mol)
1,H10-N1-C2-C3 -58°; C4-O5-C6-F7 -60°,0.00
2,H10-N1-C2-C3 57°; C4-O5-C6-F7 60°,0.09
3,H10-N1-C2-C3 -59°; C4-O5-C6-F7 179°,1.39
4,H10-N1-C2-C3 -60°; C4-O5-C6-F7 60°,1.39